# Reaction enthalpies from bond strengths, calculated (gas phase, 298.15 K, bond dissociation enthalpies in kcal/mol, ±0.5 kcal/mol)

CC(Br)CCC(N)=O + BrBr → CBr + NC(=O)CCC(Br)Br; broken C-C in CC(Br)CCC(N)=O 90.5, Br-Br in BrBr 46.0; formed C-Br in CBr 70.2, C-Br in NC(=O)CCC(Br)Br 66.6; ΔH 136.5 - 136.8 = -0.3 kcal/mol

CC(C)(O)CCO + Cl → CCl + CC(O)CCO; broken C-C in CC(C)(O)CCO 84.3, Cl-H in Cl 103.0; formed C-Cl in CCl 83.6, C-H in CC(O)CCO 92.8; ΔH 187.3 - 176.4 = 10.9 kcal/mol

OCCCCCCl + C → CCCCCO + CCl; broken C-C in OCCCCCCl 88.9, C-H in C 104.7; formed C-C in CCCCCO 89.4, C-H in CCl 99.1; ΔH 193.6 - 188.5 = 5.1 kcal/mol